Geometry (computed, gas phase, Å, at the energy minimum)

CCNNc1cncc(S(N)(=O)=O)c1C[C@H]1CCC[C@H]1/C=N/O, C14H23N5O3S:

Rotational constants (GHz): 0.312, 0.185, 0.136

46
C14H23N5O3S
H -0.0511 -2.5377 2.4941
N -1.3970 1.6985 0.5316
C -1.2562 4.0475 1.1218
H 2.8384 -2.4638 -1.0217
H -1.1585 1.2342 1.3915
N 0.4435 2.5323 -2.5295
C 1.5631 0.7348 -1.4171
H -2.9203 5.1456 1.9411
H 2.5390 -2.0992 -2.6421
S 3.0091 -0.2923 -1.4578
C -1.8742 -2.9905 -0.3460
C 0.6250 0.7010 -0.3776
H 3.8598 -3.7271 1.0232
H -0.3057 -1.8096 -1.3151
H -1.5661 -3.7530 -1.0603
H 1.5806 -0.8527 0.7217
H -1.3612 -0.8432 1.3477
H -2.5897 5.4994 0.2423
C 0.6508 -0.2957 0.7518
H -2.9490 -2.8689 -0.4625
H -0.7819 3.8497 2.0843
H -1.7641 -0.8854 -0.9975
C -1.5212 -3.4128 1.0981
C -1.1174 -1.6660 -0.6007
C -0.4399 2.5321 -1.5370
C 0.9395 -3.2828 0.7814
C -0.3940 1.6648 -0.4410
H -1.5354 6.1492 1.4919
O 3.7447 0.0890 -2.6204
H -1.4009 -4.4897 1.2083
H -2.7140 3.0840 0.0324
H -1.2356 3.2627 -1.6115
H 0.8382 -3.7219 -0.2096
N -2.0952 2.8911 0.8084
H -0.4568 4.2005 0.3901
N 2.0764 -3.2567 1.3529
O 3.6187 -0.2788 -0.1660
C 1.4410 1.6518 -2.4593
O 3.0568 -3.8263 0.5052
C -2.1287 5.2830 1.2071
H 0.6797 0.2496 1.7013
H -2.3056 -3.0988 1.7866
C -0.5410 -1.2707 0.7645
N 2.4231 -1.8089 -1.6812
H 2.1742 1.6685 -3.2509
C -0.2409 -2.6368 1.4257

CCNNc1cncc(S(N)(=O)=O)c1C[C@H]1CCC[C@@H]1/C=N/O, C14H23N5O3S:

Rotational constants (GHz): 0.298, 0.202, 0.157

46
C14H23N5O3S
C -1.3377 -0.3272 1.4735
H -0.4786 -3.1232 -1.9861
H 4.3428 -2.3645 2.6177
H -3.1840 1.3616 -4.2149
N 4.3677 -2.2266 1.6188
O 4.3390 -0.1117 0.3327
H -3.4717 1.1020 -2.4936
C 0.5462 1.3282 1.0609
C 2.1972 -1.5711 0.1808
C 2.1251 -2.9400 -0.0527
C -2.3855 -0.5017 -3.4619
H 1.6369 3.1703 1.4807
H -3.0887 -2.5904 0.6917
N -2.2406 -0.9243 0.8024
C 1.2844 0.8017 -0.1752
C -2.7463 0.9687 -3.2979
H 5.2990 -2.2074 1.2321
C 0.6442 2.8520 1.1666
H -0.8358 -0.8415 2.2924
H 2.8492 -3.6085 0.3845
H -2.4199 2.2489 2.3263
C -0.4649 3.2718 2.1511
C -0.9672 1.0826 1.1756
C 0.2757 -1.2853 -1.1888
H -0.0510 3.5879 3.1063
H -3.2726 -1.0741 -3.7363
C 1.2562 -0.6939 -0.3799
H -1.4810 1.4086 0.2640
C 0.2835 -2.6749 -1.3675
N -0.6563 -0.4864 -1.8538
H -0.8432 0.3729 -1.3587
H -1.0373 4.1100 1.7584
O -2.4244 -2.2315 1.2839
N -1.8414 -1.1401 -2.2690
H 1.0098 0.8839 1.9448
C -1.3548 2.0255 2.3276
H 2.3216 1.1279 -0.1005
N 1.1788 -3.4864 -0.8171
S 3.5032 -0.9119 1.1723
H -2.5076 -1.0730 -1.5026
H 0.8895 1.2903 -1.0701
H -1.1278 1.5299 3.2733
O 2.9251 -0.3591 2.3595
H 0.4611 3.2875 0.1810
H -1.8641 1.5677 -3.0730
H -1.6536 -0.6254 -4.2591

CCNNc1nnns1, C3H7N5S:

Rotational constants (GHz): 3.545, 0.798, 0.709

16
C3H7N5S
N -0.9617 -2.7267 -0.9802
H 1.0914 2.9534 0.2471
H -0.3120 3.1012 1.2990
N 0.6950 0.3648 -0.4113
N 0.1156 -0.6466 -1.1963
N -0.9554 -3.8088 -0.1624
H -0.9571 0.7351 0.7747
N -0.1863 -3.7552 0.8499
H -0.9072 1.7306 -0.6819
H -0.6244 -0.3735 -1.8323
H 0.9865 1.9744 1.7131
H 1.3686 0.8500 -0.9893
C -0.2938 1.3019 0.1205
S 0.6572 -2.2824 0.8983
C 0.4110 2.3974 0.8926
C -0.1273 -1.8155 -0.5414

CCNS(=O)(=O)[C@]1(Cl)CC[C@H]2c3snnc3CC[C@]21[N+](=O)[O-], C11H15ClN4O4S2:

Rotational constants (GHz): 0.480, 0.165, 0.161

37
C11H15ClN4O4S2
O 2.1461 1.3057 -0.4764
H -2.0827 -0.9509 -1.5710
H -1.9123 -1.7552 -0.0139
C -0.7026 0.0068 -0.2664
H 4.4552 -0.9273 2.8247
H 1.6770 -2.1010 2.2836
C -3.2109 1.3626 -0.5137
O -0.7128 -0.8052 1.9245
H 3.7351 -2.3201 3.6462
C -0.7186 1.3530 -1.0097
C -2.0742 1.9760 -0.9665
H 3.0534 -0.7137 3.8807
Cl 0.5438 -2.4699 -0.5719
H -3.2430 -0.0281 1.1012
C 0.4545 -0.3749 -2.3475
H -1.0429 0.9883 -3.1380
C 3.5190 -1.3753 3.1506
H 0.4894 1.7701 -2.7628
S -2.4990 3.5414 -1.4481
C 0.5447 -0.7167 -0.8527
N -4.1267 3.3162 -1.0456
C 2.5986 -1.6106 1.9695
H 3.0795 -2.2328 1.2192
H -4.1265 -0.5452 -0.3185
N -4.3320 2.1405 -0.5720
O -0.2823 1.2996 1.6706
H 1.8800 0.4052 1.8792
H 0.0006 2.0087 -0.5302
C -1.9929 -0.7868 -0.4957
H 1.4400 -0.4118 -2.8053
S 2.1781 -0.1049 -0.2549
H -0.1559 -1.1387 -2.8253
N 2.2831 -0.3352 1.3233
C -3.2225 -0.0342 0.0089
C -0.2135 1.0101 -2.4334
N -0.5612 0.1919 1.2374
O 3.1345 -0.9373 -0.9000

CCNS(=O)(=O)[C@H]1CCC[C@H]2CC[C@H](S(N)(=O)=O)C[C@]2(N)C1, C13H27N3O4S2:

Rotational constants (GHz): 0.505, 0.120, 0.106

49
C13H27N3O4S2
H 1.1156 -1.4153 -3.0869
H -1.4957 -3.8747 -0.8802
S -1.9731 -4.0658 2.0059
H 0.6159 -3.4144 -2.0742
C -1.0705 0.5181 -0.1715
H -1.6248 0.7572 0.7388
H 1.7863 1.4162 -0.9821
H -0.1814 -4.8035 -0.1566
N -3.3613 -4.0809 1.1093
S 0.1907 2.7361 0.8764
O -1.4881 -5.4100 2.0634
C -0.0274 -1.5143 -1.3066
O 1.4063 2.1890 1.4049
H 1.9674 -0.8065 -1.6929
H 1.3948 -2.9403 -0.5695
N 0.8738 -0.7511 0.8528
C -0.8442 -3.1203 1.0137
H -1.0408 2.4607 -1.0157
C 2.3803 5.2916 1.5103
H 1.3285 0.8784 -3.4609
H -0.9784 -1.5442 -1.8545
H 1.7349 6.1125 1.8239
H -2.2871 -1.7266 0.2614
H 2.3791 4.5311 2.2877
H -1.8285 0.3572 -0.9429
O -2.2466 -3.3230 3.1972
H 0.6493 -0.3886 1.7724
H -0.1579 4.8797 0.5874
N 0.5188 4.2130 0.2426
C -0.3026 1.7910 -0.5689
H -0.3511 0.6802 -3.0213
H 0.0598 -3.1102 1.6276
H -1.5436 -1.2344 1.7818
C -0.3392 -0.8256 0.0416
H -3.5978 -5.0240 0.8366
H 1.5324 -0.0875 0.4686
C 0.4403 -2.9559 -1.0991
O -0.9642 2.8874 1.7088
C -1.3441 -1.6986 0.8143
H 1.9414 5.4498 -0.5991
C 1.8995 4.7050 0.1955
C 0.6688 0.6241 -2.6299
H 2.5308 3.8720 -0.1043
C 0.9926 -0.8011 -2.1918
H 3.3919 5.6814 1.4029
H -4.1117 -3.6292 1.6119
H 1.0451 2.6459 -1.9779
C 0.8765 1.6643 -1.5327
C -0.5606 -3.7957 -0.3182

CCNS(=O)(=O)[C@H]1CCC[C@H]2CC[C@H](S(N)(=O)=O)C[C@@]2(N)C1, C13H27N3O4S2:

Rotational constants (GHz): 0.420, 0.131, 0.117

49
C13H27N3O4S2
N 0.5959 -1.9241 -0.5478
O -0.6325 0.1164 4.0903
H -2.4528 0.4228 2.4547
C 2.1086 -1.0884 5.2651
C -0.5988 -0.1222 1.5025
H 2.6487 -1.9017 3.3377
H 3.4370 1.6679 -3.7834
H -2.0858 1.2114 -1.2434
H 0.9314 -1.9622 3.6857
C -1.3893 -0.8288 -1.4304
H -3.5064 -1.2472 1.3279
H -1.1334 0.2755 -3.9892
C 0.8805 -0.0283 -2.1069
C -1.9879 0.4477 -2.0188
H 2.3283 0.5821 3.1285
H 0.5495 -2.5678 -1.3293
O 0.3755 1.9646 2.7618
H -2.9988 0.2353 -2.3728
S 1.2436 1.8378 -4.0650
H -1.2928 -1.5389 -2.2635
C -1.1535 0.9983 -3.1695
H 1.2697 0.3084 0.5287
H 1.5760 -1.8298 -0.3061
C 1.8267 -1.3530 3.7972
S 0.1428 0.5669 2.9732
C 0.2063 0.2981 0.2766
H -1.5815 1.9226 -3.5544
H 0.3009 2.0625 -1.9758
H -3.1191 -1.9883 -0.9591
H 2.8647 3.1981 -3.3986
H -3.7445 0.0188 0.1561
O 0.6527 3.0605 -4.5116
O 1.4708 0.7500 -4.9664
H -2.0643 1.3453 1.0237
H -0.0633 1.3248 0.0296
N 1.6252 -0.1342 3.0090
H 1.8995 0.1624 -1.7617
C -2.3152 -1.4949 -0.4075
H 3.0009 -0.4724 5.3796
H 1.2678 -0.5746 5.7244
N 2.6906 2.2038 -3.3643
C -2.0576 0.3384 1.4434
H 0.9341 -0.7780 -2.9004
H -1.7578 -2.2879 0.0909
C 0.2762 1.2408 -2.6949
H 2.2792 -2.0264 5.7922
C -2.9772 -0.5920 0.6345
C 0.0581 -0.6177 -0.9431
H -0.5290 -1.2023 1.6505